Reaction energies (calculated, isolated molecules, 298.15 K, ±2 kJ/mol)

reaction: type, reaction enthalpy (kJ/mol), Gibbs energy of reaction (kJ/mol)
- CS(=O)CCN + ClCl = NCCS(=O)CCl + Cl: chlorination of a saturated carbon, -101, -101
- CS(=O)CCN + ClCl = CS(=O)CC(N)Cl + Cl: chlorination of a saturated carbon, -146, -142
- CS(=O)CCN + C = CCS(C)=O + CN: exchange of groups with methane, 21, 12
- CS(=O)CCN + C = CCN + CS(C)=O: exchange of groups with methane, 17, 8
- NCN1CC(S)CC1=O + ClCl = NCN1CC(S)C(Cl)C1=O + Cl: chlorination of a saturated carbon, -112, -110
- NCN1CC(S)CC1=O + ClCl = NCN1C(=O)CC(S)C1Cl + Cl: chlorination of a saturated carbon, -138, -136
- N#Cc1coc(S)n1 + O[N+](=O)[O-] = N#Cc1nc(S)oc1[N+](=O)[O-] + O: nitration of the aromatic ring with nitric acid, -74, -69
- N#Cc1coc(S)n1 + ClCl = N#Cc1nc(S)oc1Cl + Cl: chlorination of the aromatic ring, -101, -99
- N#Cc1coc(S)n1 + O = NC(=O)c1coc(S)n1: addition of water to the C≡N bond, -99, -53
- N#Cc1coc(S)n1 + C = C#N + Cc1coc(S)n1: exchange of groups with methane, 15, 12
- CP(C)C1C=C1C#N + O = CP(C)C1C(O)C1C#N: addition of water to the C=C bond, -150, -100
- CP(C)C1C=C1C#N + [H][H] = CP(C)C1CC1C#N: hydrogenation of the C=C bond, -240, -201
- CP(C)C1C=C1C#N + Br = CP(C)C1CC1(Br)C#N: addition of hydrogen bromide to the C=C bond, -159, -111
- CP(C)C1C=C1C#N + Br = CP(C)C1C(Br)C1C#N: addition of hydrogen bromide to the C=C bond, -169, -121
- CP(C)C1C=C1C#N + O = CP(C)C1C=C1C(N)=O: addition of water to the C≡N bond, -78, -32
- CP(C)C1C=C1C#N + Cl = CP(C)C1C(Cl)C1C#N: addition of hydrogen chloride to the C=C bond, -162, -114
- CP(C)C1C=C1C#N + C = C#N + CC1=CC1P(C)C: exchange of groups with methane, 19, 17
- CP(C)C1C=C1C#N + Cl = CP(C)C1CC1(Cl)C#N: addition of hydrogen chloride to the C=C bond, -150, -103
- CSCC(C)P(C)(C)=O + OO = CC(CS(C)=O)P(C)(C)=O + O: oxidation of the sulfur atom with hydrogen peroxide, -222, -218
- CSCC(C)P(C)(C)=O + C = CC + CSCCP(C)(C)=O: exchange of groups with methane, 14, 8
- CSCC(C)P(C)(C)=O + ClCl = CSC(Cl)C(C)P(C)(C)=O + Cl: chlorination of a saturated carbon, -124, -123
- CSCC(C)P(C)(C)=O + ClCl = CC(CSCCl)P(C)(C)=O + Cl: chlorination of a saturated carbon, -113, -108
- CSCC(C)P(C)(C)=O + C = CC(C)P(C)(C)=O + CSC: exchange of groups with methane, 15, 4
- C#CC(O)=CC(C)=O + Br = C#CC(O)(Br)CC(C)=O: addition of hydrogen bromide to the C=C bond, -12, 34
- C#CC(O)=CC(C)=O + [H][H] = C#CC(O)CC(C)=O: hydrogenation of the C=C bond, -58, -22
- C#CC(O)=CC(C)=O + O = C#CC(O)(O)CC(C)=O: addition of water to the C=C bond, -12, 35
- C#CC(O)=CC(C)=O + CO = C#CC(O)=CC(C)(O)OC: addition of methanol to the carbonyl group, -1, 52
- C#CC(O)=CC(C)=O + O = C#CC(O)C(O)C(C)=O: addition of water to the C=C bond, 17, 64
- C#CC(O)=CC(C)=O + Cl = C#CC(O)C(Cl)C(C)=O: addition of hydrogen chloride to the C=C bond, 18, 61
- C#CC(O)=CC(C)=O + [H][H] = C=CC(O)=CC(C)=O: hydrogenation of the C#C bond to C=C, -195, -157
- C#CC(O)=CC(C)=O + Cl = C#CC(O)(Cl)CC(C)=O: addition of hydrogen chloride to the C=C bond, -3, 42
- CC#CCC=S + C = C#CCC=S + CC: exchange of groups with methane, 30, 31
- CC#CCC=S + [H][H] = CC=CCC=S: hydrogenation of the C#C bond to C=C, -166, -126
- CC#CCC=S + C = C#CC + CCC=S: exchange of groups with methane, 19, 18
- CC#CCC=S + ClCl = CC#CC(Cl)C=S + Cl: chlorination of a saturated carbon, -108, -106
- CC#CCC=S + ClCl = S=CCC#CCCl + Cl: chlorination of a saturated carbon, -100, -96
- CC#CC=CCCl + [H][H] = CC=CC=CCCl: hydrogenation of the C#C bond to C=C, -170, -129
- CC#CC=CCCl + Cl = CC#CC(Cl)CCCl: addition of hydrogen chloride to the C=C bond, -46, 0
- CC#CC=CCCl + C = CC#CC=CC + CCl: exchange of groups with methane, 12, 7
- CC#CC=CCCl + C = C=CC#CC + CCCl: exchange of groups with methane, 18, 11
- CC#CC=CCCl + Br = CC#CCC(Br)CCl: addition of hydrogen bromide to the C=C bond, -63, -16
- CC#CC=CCCl + O = CC#CC(O)CCCl: addition of water to the C=C bond, -30, 17
- CC#CC=CCCl + O = CC#CC=CCO + Cl: exchange of chlorine for hydroxyl, 26, 27
- CC#CC=CCCl + [H][H] = CC#CCCCCl: hydrogenation of the C=C bond, -115, -78
- C=CCNC=C + BrBr = C=CCNC(Br)CBr: addition of bromine to the C=C bond, -123, -75
- C=CCNC=C + C = C=C + C=CNCC: exchange of groups with methane, 19, 15
- C=CCNC=C + Cl = C=CCNC(C)Cl: addition of hydrogen chloride to the C=C bond, -74, -29
- C=CCNC=C + C=CC=C = C=CCNC1CC=CCC1: Diels-Alder reaction with 1,3-butadiene, -145, -85
- C=CCNC=C + [H][H] = C=CNCCC: hydrogenation of the C=C bond, -128, -92
- C=CCNC=C + ClCl = C=CNC(Cl)C=C + Cl: chlorination of a saturated carbon, -137, -133
- C=CCNC=C + BrBr = C=CNCC(Br)CBr: addition of bromine to the C=C bond, -124, -77
- C=CCNC=C + O = C=CCNC(C)O: addition of water to the C=C bond, -49, -3
- CCCC(N)(N)C#N + ClCl = CC(Cl)CC(N)(N)C#N + Cl: chlorination of a saturated carbon, -125, -121
- CCCC(N)(N)C#N + C = CC(N)(N)C#N + CCC: exchange of groups with methane, 12, 5
- CCCC(N)(N)C#N + ClCl = CCC(Cl)C(N)(N)C#N + Cl: chlorination of a saturated carbon, -125, -121
- CCCC(N)(N)C#N + O = CCCC(N)(N)C(N)=O: addition of water to the C≡N bond, -91, -43
- CCCC(N)(N)C#N + C = CC + CCC(N)(N)C#N: exchange of groups with methane, 10, 7
- ONc1ccsn1 + ClCl = ONc1nscc1Cl + Cl: chlorination of the aromatic ring, -106, -104
- ONc1ccsn1 + O[N+](=O)[O-] = O=[N+]([O-])c1csnc1NO + O: nitration of the aromatic ring with nitric acid, -108, -102
- ONc1ccsn1 + O[N+](=O)[O-] = O=[N+]([O-])c1cc(NO)ns1 + O: nitration of the aromatic ring with nitric acid, -97, -92
- ONc1ccsn1 + ClCl = ONc1cc(Cl)sn1 + Cl: chlorination of the aromatic ring, -106, -104
- CCOc1cnoc1C + ClCl = Cc1oncc1OC(C)Cl + Cl: chlorination of a saturated carbon, -137, -132
- CCOc1cnoc1C + C = CC + COc1cnoc1C: exchange of groups with methane, 26, 22
- CCOc1cnoc1C + ClCl = Cc1oncc1OCCCl + Cl: chlorination of a saturated carbon, -111, -109
- CCOc1cnoc1C + ClCl = CCOc1c(Cl)noc1C + Cl: chlorination of the aromatic ring, -112, -109
- CCOc1cnoc1C + O[N+](=O)[O-] = CCOc1c([N+](=O)[O-])noc1C + O: nitration of the aromatic ring with nitric acid, -89, -82